Distorted molecules, computed positions (Å), displacements from the relaxed shape (Å), forces (eV/Å, ±0.009) and work on the way back, half of force times distance (eV). Atoms in the order of the SMILES, hydrogens last

# N/C=C(\c1ccc(C(F)(F)F)cc1)C1CC1

28
positions, displacements, forces, work
N -0.564 2.663 -1.645 -0.029 -0.017 -0.015 0.797 -0.684 -0.140 0.005
C 0.676 1.984 -1.580 0.020 0.011 -0.049 -3.803 -2.621 3.826 0.146
C 0.924 0.882 -0.784 0.016 0.011 0.013 -0.302 1.432 -1.864 0.007
C -0.069 0.250 0.068 0.022 0.012 -0.015 -0.488 -0.536 1.334 0.019
C -1.434 0.156 -0.285 0.011 -0.005 -0.015 -0.341 -0.509 1.350 0.011
C -2.400 -0.443 0.576 -0.026 0.001 0.009 3.784 0.551 0.048 0.049
C -1.932 -0.979 1.799 0.033 0.006 0.022 -1.918 0.242 -1.508 0.048
C -2.899 -1.696 2.651 0.045 -0.024 -0.026 -2.835 1.597 1.717 0.105
F -2.765 -1.427 3.968 -0.062 -0.016 0.000 0.926 0.013 -0.016 0.029
F -2.940 -2.985 2.547 -0.046 0.023 0.004 0.652 -1.682 -0.532 0.035
F -4.210 -1.296 2.435 -0.005 0.010 0.010 0.930 0.050 -0.690 0.006
C -0.626 -0.922 2.155 -0.005 0.021 0.017 2.031 0.556 -0.739 0.006
C 0.332 -0.318 1.310 0.029 0.027 0.014 -1.957 -0.245 -0.559 0.036
C 2.273 0.296 -0.829 -0.009 0.005 -0.019 0.945 -0.406 0.657 0.012
C 2.493 -1.092 -1.392 -0.009 -0.007 -0.016 0.936 0.122 1.001 0.013
C 3.045 0.071 -2.106 0.020 -0.051 -0.001 -0.500 1.577 -1.095 0.045
H -0.431 3.609 -1.896 -0.014 -0.034 0.001 -0.015 0.921 -0.328 0.016
H -1.167 2.603 -0.838 -0.001 0.022 0.012 0.195 -0.234 0.053 0.002
H 1.411 2.338 -2.145 -0.039 -0.025 0.009 2.808 1.522 -2.362 0.084
H -1.727 0.542 -1.236 0.041 -0.002 -0.008 -0.303 0.114 -0.404 0.005
H -3.385 -0.475 0.270 0.027 0.023 -0.005 -1.857 -0.223 -0.323 0.027
H -0.302 -1.373 3.064 -0.002 0.001 -0.012 0.162 -0.185 0.539 0.003
H 1.350 -0.352 1.585 0.006 -0.028 0.002 0.886 0.136 0.248 -0.001
H 2.887 0.541 0.048 -0.018 0.002 0.006 -0.084 -0.188 -0.394 0.001
H 3.202 -1.736 -0.888 -0.011 -0.003 -0.001 -0.178 -0.053 0.030 -0.001
H 1.648 -1.558 -1.803 0.009 0.023 -0.008 -0.908 -0.611 -0.489 0.009
H 2.512 0.399 -3.027 -0.005 -0.011 -0.014 0.641 -0.369 0.736 0.005
H 4.104 0.311 -2.074 0.013 0.016 0.029 -0.203 -0.290 -0.100 0.005

Sum of the work: 0.723 eV. Energy above the relaxed shape: 0.706 eV

# COC[C@H](O)COOC

21
positions, displacements, forces, work
C -0.812 0.060 -3.546 0.000 0.000 0.000 0.000 0.009 0.014 0.000
O -0.965 -0.128 -2.159 0.000 0.000 0.000 -0.010 -0.006 0.005 0.000
C -0.276 0.856 -1.424 0.000 0.000 0.000 -0.001 0.018 0.002 0.000
C -0.530 0.624 0.051 0.000 0.000 0.000 -0.010 -0.042 -0.046 0.000
O 0.049 1.730 0.718 0.000 0.000 0.000 -0.004 -0.047 0.041 0.000
C 0.070 -0.697 0.488 0.000 0.000 0.000 0.093 0.185 0.140 0.000
O -0.379 -1.133 1.763 0.000 0.000 0.000 0.343 -0.059 0.570 0.000
O 0.225 -0.253 2.801 0.082 -0.056 0.054 -3.900 2.889 -2.791 0.316
C 1.170 -0.893 3.427 0.000 0.000 0.000 2.694 -2.452 1.485 0.000
H 0.240 -0.010 -3.840 0.000 0.000 0.000 0.008 -0.002 -0.003 0.000
H -1.197 1.036 -3.855 0.000 0.000 0.000 -0.003 0.004 -0.004 0.000
H -1.376 -0.722 -4.044 0.000 0.000 0.000 0.000 -0.009 -0.005 0.000
H 0.801 0.810 -1.628 0.000 0.000 0.000 0.008 0.001 0.000 0.000
H -0.624 1.860 -1.686 0.000 0.000 0.000 -0.005 0.000 -0.001 0.000
H -1.611 0.583 0.222 0.000 0.000 0.000 0.016 0.007 0.005 0.000
H 0.113 1.489 1.646 0.000 0.000 0.000 0.011 0.013 0.056 0.000
H -0.266 -1.487 -0.182 0.000 0.000 0.000 -0.019 -0.038 0.005 0.000
H 1.162 -0.638 0.469 0.000 0.000 0.000 0.011 -0.026 -0.016 0.000
H 1.974 -1.172 2.745 0.000 0.000 0.000 0.370 -0.179 0.146 0.000
H 1.543 -0.193 4.170 0.000 0.000 0.000 0.138 -0.022 0.135 0.000
H 0.769 -1.780 3.915 0.000 0.000 0.000 0.261 -0.242 0.261 0.000

Sum of the work: 0.316 eV. Energy above the relaxed shape: 0.287 eV